Proton affinities (computed, isolated molecules, 298.15 K, from a machine-learned potential, ±0.6 kcal/mol):

CN(C)CNC(=O)CC1CC1:

ion formed,atom,proton affinity (kcal/mol)
C[NH+](C)CNC(=O)CC1CC1,N,233.1

COC1CCC(Oc2ncc(NC(C)=O)nn2)O1:

ion formed,atom,proton affinity (kcal/mol)
COC1CCC(Oc2ncc(NC(C)=O)n[nH+]2)O1,N,226.6
COC1CCC(Oc2ncc(NC(C)=O)[nH+]n2)O1,N,223.4
COC1CCC(Oc2nnc(NC(C)=O)c[nH+]2)O1,N,220.2
COC1CCC(Oc2ncc(NC(C)=[OH+])nn2)O1,O,215.8
COC1CCC([OH+]c2ncc(NC(C)=O)nn2)O1,O,201.9